Computed geometry and vibrations (isolated molecules, Å, at the energy minimum)

CC(=O)COc1ccccc1NN, C9H12N2O2

25
CC(=O)COc1ccccc1NN
C 0.27 1.33 -2.01
H -3.12 0.66 1.40
H -1.81 1.22 -0.61
C -1.33 0.74 0.22
C -2.07 0.42 1.37
H -2.02 -0.45 3.32
N 2.79 -0.74 2.27
O 0.85 0.69 -0.89
H -0.27 2.24 -1.73
C -1.45 -0.20 2.44
N 2.00 -0.55 1.12
H -0.62 -1.41 -1.76
H 0.65 -1.26 -2.95
H 2.49 0.02 0.44
H 2.65 -1.69 2.60
C -0.09 -0.51 2.38
C -0.40 -1.05 -2.76
C 0.66 -0.21 1.25
H -1.04 -1.55 -3.49
H 1.11 1.62 -2.65
C 0.02 0.43 0.17
H 0.38 -1.01 3.22
H 2.49 -0.11 3.01
C -0.64 0.43 -2.83
O -1.49 0.94 -3.53

Frequencies (harmonic, cm-1): 34, 54, 71, 118, 135, 162, 194, 247, 279, 302, 358, 367, 444, 466, 470, 512, 537, 579, 588, 628, 678, 746, 753, 778, 798, 852, 855, 893, 928, 951, 978, 1011, 1068, 1090, 1104, 1131, 1179, 1188, 1225, 1271, 1283, 1300, 1329, 1332, 1366, 1381, 1399, 1467, 1476, 1482, 1489, 1509, 1549, 1648, 1653, 1692, 1780, 3048, 3057, 3113, 3119, 3169, 3189, 3199, 3206, 3216, 3447, 3561, 3612
Zero-point energy: 128.8 kcal/mol
Entropy at 298.15 K (vibrations below 60 cm^-1 counted as 60): 465.6 J/(mol K)
Rotational constants (GHz): 1.300, 0.538, 0.426

CN(/C=C/C(C)(C)C)CCF, C9H18FN

29
CN(/C=C/C(C)(C)C)CCF
C 2.01 -2.08 -1.82
C -0.30 -0.52 -0.47
C 0.50 2.40 1.47
H 0.62 1.96 2.46
C -1.95 1.91 1.47
H -1.89 1.46 2.46
H -0.45 -0.05 -1.44
H 1.09 -2.28 1.14
H -0.66 -2.43 1.39
H 2.21 -1.03 -1.60
H 0.16 2.21 -1.26
H -0.17 -0.25 1.60
H 0.05 -1.91 -2.61
H 2.41 -2.32 -2.80
F 2.70 -2.84 -0.89
C -0.76 2.34 -0.68
H 1.44 2.30 0.94
H 0.21 -3.66 0.47
H -0.95 3.40 -0.58
C -0.63 1.70 0.70
H -2.16 2.97 1.58
H 0.28 3.46 1.59
H -1.58 1.90 -1.25
C 0.53 -2.37 -1.74
N -0.14 -1.89 -0.55
C -0.33 0.23 0.64
H 0.38 -3.45 -1.82
H -2.77 1.44 0.93
C 0.15 -2.60 0.68

Frequencies (harmonic, cm-1): 36, 40, 92, 122, 132, 155, 243, 252, 273, 285, 296, 308, 317, 338, 355, 391, 436, 472, 514, 539, 555, 777, 823, 840, 885, 940, 950, 959, 965, 969, 977, 1050, 1052, 1080, 1108, 1118, 1156, 1210, 1238, 1243, 1269, 1291, 1313, 1339, 1377, 1395, 1395, 1400, 1409, 1425, 1429, 1459, 1476, 1485, 1490, 1493, 1494, 1509, 1509, 1510, 1522, 1527, 1708, 3000, 3020, 3023, 3028, 3035, 3051, 3082, 3092, 3095, 3099, 3102, 3105, 3107, 3109, 3111, 3134, 3153, 3165
Zero-point energy: 163.3 kcal/mol
Entropy at 298.15 K (vibrations below 60 cm^-1 counted as 60): 472.3 J/(mol K)
Rotational constants (GHz): 1.968, 0.481, 0.467

C#Cc1cnc(Br)cn1, C6H3BrN2

12
C#Cc1cnc(Br)cn1
C 1.71 0.78 0.83
C 2.68 1.25 1.37
H -0.62 -0.64 -2.69
H 3.54 1.66 1.83
H -0.56 0.08 2.08
C -0.59 -0.47 -1.62
N -1.70 -0.59 0.49
C 0.53 0.24 0.23
Br -3.24 -1.49 -1.61
C -1.69 -0.78 -0.81
C -0.58 -0.08 1.01
N 0.52 0.04 -1.10

Frequencies (harmonic, cm-1): 68, 124, 213, 255, 291, 398, 425, 519, 554, 577, 644, 653, 675, 781, 834, 928, 956, 1036, 1130, 1180, 1255, 1316, 1321, 1481, 1553, 1590, 2175, 3200, 3203, 3461
Zero-point energy: 46.9 kcal/mol
Entropy at 298.15 K (vibrations below 60 cm^-1 counted as 60): 373.7 J/(mol K)
Rotational constants (GHz): 6.073, 0.491, 0.454

FC(F)[C@H]1C[C@H]2NNC[C@H]21, C6H10F2N2

20
FC(F)[C@H]1C[C@H]2NNC[C@H]21
C 0.98 -0.92 -0.45
H -1.98 -1.11 1.05
H 1.76 -1.21 1.42
H -0.17 1.01 -1.98
H -1.15 -1.10 -1.22
H 1.36 -1.43 -1.34
C -0.52 -0.56 -0.51
C 1.32 0.59 -0.43
C -0.85 2.03 -0.27
H -0.82 2.05 0.82
N -0.07 -1.94 1.38
H -0.73 0.01 1.59
C -0.93 -0.84 0.94
C -0.12 0.88 -0.90
H 1.50 0.94 0.59
N 1.21 -1.73 0.75
F -2.16 2.01 -0.65
H -0.43 -2.81 1.00
F -0.32 3.20 -0.71
H 2.12 0.94 -1.07

Frequencies (harmonic, cm-1): 53, 78, 134, 211, 265, 335, 380, 407, 509, 567, 658, 695, 707, 813, 856, 874, 887, 906, 964, 976, 1034, 1058, 1069, 1099, 1103, 1124, 1144, 1161, 1194, 1226, 1249, 1254, 1272, 1304, 1310, 1328, 1340, 1375, 1392, 1426, 1460, 1488, 1502, 1516, 3049, 3058, 3086, 3091, 3101, 3107, 3126, 3141, 3498, 3517
Zero-point energy: 105.0 kcal/mol
Entropy at 298.15 K (vibrations below 60 cm^-1 counted as 60): 387.7 J/(mol K)
Rotational constants (GHz): 2.790, 0.865, 0.741